# Conformers (calculated, isolated molecules, atoms numbered as in the SMILES, hydrogens last, ±0.1 kcal/mol)

## NC(=O)c1cncc2ccccc12

| conformer | shape | relative energy (kcal/mol) |
| --- | --- | --- |
| 1 | H14-N1-C2-O3 -163°; N1-C2-C4-C5 37° | 0.00 |
| 2 | H14-N1-C2-O3 -11°; N1-C2-C4-C5 -137° | 1.68 |

## O=C(Cl)CC(F)(F)F

| conformer | shape | relative energy (kcal/mol) |
| --- | --- | --- |
| 1 | O1-C2-C4-C5 1°; C2-C4-C5-F6 -61° | 0.00 |
| 2 | O1-C2-C4-C5 -92°; C2-C4-C5-F6 -61° | 1.09 |

## COc1ccc(P(C)C)cc1

| conformer | shape | relative energy (kcal/mol) |
| --- | --- | --- |
| 1 | C1-O2-C3-C4 -180°; C5-C6-P7-C8 -51° | 0.00 |
| 2 | C1-O2-C3-C4 -180°; C5-C6-P7-C8 -129° | 0.26 |
| 3 | C1-O2-C3-C4 180°; C5-C6-P7-C8 -179° | 0.60 |